**Computed reaction thermochemistry (isolated molecules, 298.15 K, ±0.6 kcal/mol)**

reaction	ΔH (kcal/mol)
CN(CF)C(=O)CCl + ClCl → CN(C(=O)CCl)C(F)Cl + Cl	-28.2
CN(CF)C(=O)CCl + O → CN(CF)C(=O)CO + Cl	1.2
CN(CF)C(=O)CCl + O → CNCF + O=C(O)CCl	3.8
CN(CF)C(=O)CCl + ClCl → O=C(CCl)N(CF)CCl + Cl	-28.2
CN(CF)C(=O)CCl + C → CCCl + CN(C=O)CF	2.4
CN(CF)C(=O)CCl + C → CC(=O)N(C)CF + CCl	0.0
CN(CF)C(=O)CF + ClCl → CN(CF)C(=O)C(F)Cl + Cl	-27.8
CN(CF)C(=O)CF + ClCl → O=C(CF)N(CF)CCl + Cl	-27.8
CN(CF)C(=O)CF + C → CCF + CN(C=O)CF	1.2
CN(CF)C(=O)CF + C → CC(=O)N(C)CF + CF	0.6
CN(CF)C(=O)CF + O → CNCF + O=C(O)CF	2.9
CN(CF)C(=O)CN + ClCl → CN(CF)C(=O)C(N)Cl + Cl	-32.5
CN(CF)C(=O)CN + O → CNCF + NCC(=O)O	2.1
CN(CF)C(=O)CN + C → CC(=O)N(C)CF + CN	4.3
CN(CF)C(=O)CN + ClCl → NCC(=O)N(CF)CCl + Cl	-29.0
CN(CF)C(=O)CN + C → CCN + CN(C=O)CF	6.9
CN(CF)C(=O)CS + ClCl → CN(CF)C(=O)C(S)Cl + Cl	-25.3
CN(CF)C(=O)CS + C → CC(=O)N(C)CF + CS	1.7
CN(CF)C(=O)CS + C → CCS + CN(C=O)CF	5.2
CN(CF)C(=O)CS + ClCl → O=C(CS)N(CF)CCl + Cl	-28.9
CN(CF)C(=O)CS + O → CNCF + O=C(O)CS	3.4
CN(CN)C(=O)CBr + C → CCBr + CN(C=O)CN	3.2
CN(CN)C(=O)CBr + Cl → CN(CN)C(=O)CCl + Br	2.4
CN(CN)C(=O)CBr + O → CNCN + O=C(O)CBr	8.7
CN(CN)C(=O)CBr + C → CBr + CC(=O)N(C)CN	0.7
CN(CN)C(=O)CBr + N → CN(CN)C(=O)CN + Br	2.4
CN(CN)C(=O)CBr + ClCl → NCN(CCl)C(=O)CBr + Cl	-31.6
CN(CN)C(=O)CBr + ClCl → CN(CN)C(=O)C(Cl)Br + Cl	-24.2
CN(CN)C(=O)CCl + C → CC(=O)N(C)CN + CCl	0.8
CN(CN)C(=O)CCl + C → CCCl + CN(C=O)CN	2.9
CN(CN)C(=O)CCl + O → CN(CN)C(=O)CO + Cl	1.3
CN(CN)C(=O)CCl + ClCl → CN(CN)C(=O)C(Cl)Cl + Cl	-24.7
CN(CN)C(=O)CCl + ClCl → NCN(CCl)C(=O)CCl + Cl	-31.2
CN(CN)C(=O)CCl + O → CNCN + O=C(O)CCl	8.4
CN(CN)C(=O)CF + O → CNCN + O=C(O)CF	8.0
CN(CN)C(=O)CF + C → CCF + CN(C=O)CN	2.2
CN(CN)C(=O)CF + ClCl → CN(C(=O)CF)C(N)Cl + Cl	-31.9
CN(CN)C(=O)CF + C → CC(=O)N(C)CN + CF	1.8
CN(CN)C(=O)CF + ClCl → CN(CN)C(=O)C(F)Cl + Cl	-28.8
CN(CN)C(=O)CO + C → CCO + CN(C=O)CN	8.0
CN(CN)C(=O)CO → CN(CN)C(=O)C=O + [H][H]	23.1
CN(CN)C(=O)CO + C → CC(=O)N(C)CN + CO	6.9
CN(CN)C(=O)CO + O → CNCN + O=C(O)CO	7.9
CN(CN)C(=O)CO + ClCl → CN(C(=O)CO)C(N)Cl + Cl	-32.6
CN(CN)C(=O)CO + ClCl → CN(CN)C(=O)C(O)Cl + Cl	-33.0